## Acidities of CC(=O)Oc1cc(CO)n[nH]1, computed (gas phase, 298.15 K, ±2 kJ/mol)

| ion formed | atom | deprotonation enthalpy (kJ/mol) |
| --- | --- | --- |
| CC(=O)Oc1cc(CO)n[n-]1 | N | 1409 |
| [CH2-]C(=O)Oc1cc(CO)n[nH]1 | C | 1458 |
| CC(=O)Oc1cc(C[O-])n[nH]1 | O | 1563 |